Computed reaction enthalpies from bond strengths (gas phase, 298.15 K, bond dissociation enthalpies in kcal/mol, ±0.6 kcal/mol)

C#Cc1ccc2ccc([N+](=O)[O-])nc2c1 + N (ammonia) -> Nc1ccc2ccc([N+](=O)[O-])nc2c1 + C#C (acetylene)
Broken: C-C in C#Cc1ccc2ccc([N+](=O)[O-])nc2c1 139.6, N-H in N (ammonia) 107.2
Formed: C-N in Nc1ccc2ccc([N+](=O)[O-])nc2c1 106.2, C-H in C#C (acetylene) 133.2
ΔH = 246.8 - 239.4 = 7.4 kcal/mol

C=Cc1ccc2ccc(C(C)(C)C)cc2n1 + OO (hydrogen peroxide) -> C=Cc1ccc2ccc(O)cc2n1 + CC(C)(C)O (tert-butanol)
Broken: C-C in C=Cc1ccc2ccc(C(C)(C)C)cc2n1 99.1, O-O in OO (hydrogen peroxide) 50.1
Formed: C-O in C=Cc1ccc2ccc(O)cc2n1 112.3, C-O in CC(C)(C)O (tert-butanol) 96.1
ΔH = 149.2 - 208.4 = -59.2 kcal/mol